Calculated conformers (gas phase, atoms numbered as in the SMILES, hydrogens last, ±0.4 kJ/mol)

**CCC[C@@](N)(O)CN**

conformer: shape | relative energy (kJ/mol)
1: C1-C2-C3-C4 175°; C2-C3-C4-N5 -180°; C3-C4-N5-H16 170°; C3-C4-O6-H18 165°; C3-C4-C7-N8 -179°; hydrogen bond O6-H···N8 2.27 Å | 0.00
2: C1-C2-C3-C4 -178°; C2-C3-C4-N5 -61°; C3-C4-N5-H16 73°; C3-C4-O6-H18 157°; C3-C4-C7-N8 -169°; hydrogen bond O6-H···N8 2.10 Å | 0.51
3: C1-C2-C3-C4 -175°; C2-C3-C4-N5 62°; C3-C4-N5-H16 67°; C3-C4-O6-H18 158°; C3-C4-C7-N8 -167°; hydrogen bond O6-H···N8 2.09 Å | 2.64
4: C1-C2-C3-C4 -65°; C2-C3-C4-N5 -51°; C3-C4-N5-H16 177°; C3-C4-O6-H18 161°; C3-C4-C7-N8 -174°; hydrogen bond O6-H···N8 2.19 Å | 5.13
5: C1-C2-C3-C4 93°; C2-C3-C4-N5 63°; C3-C4-N5-H16 172°; C3-C4-O6-H18 84°; C3-C4-C7-N8 -67°; hydrogen bond O6-H···N8 2.15 Å | 6.38

**COC(=O)c1cnncc1N**

1: C1-O2-C3-O4 0°; O2-C3-C5-C6 1°; C9-C10-N11-H17 177°; hydrogen bond N11-H···O4 1.98 Å | 0.00
2: C1-O2-C3-O4 0°; O2-C3-C5-C6 -178°; C9-C10-N11-H17 13° | 12.31

18
COC(=O)c1cnncc1N conformer 1, 0.00 kJ/mol
C 0.572 -3.175 -0.366
O -0.229 -2.000 -0.187
C 0.464 -0.861 -0.118
O 1.677 -0.820 -0.198
C -0.390 0.323 0.062
C -1.784 0.229 0.173
N -2.608 1.248 0.342
N -2.075 2.484 0.411
C -0.776 2.649 0.314
C 0.163 1.603 0.135
N 1.478 1.873 0.034
H 1.252 -3.298 0.472
H -0.133 -3.997 -0.414
H 1.145 -3.103 -1.286
H -2.255 -0.742 0.122
H -0.429 3.674 0.378
H 2.124 1.105 -0.043
H 1.806 2.810 0.167

18
COC(=O)c1cnncc1N conformer 2, 12.31 kJ/mol
C 0.856 1.369 -2.590
O 0.494 0.960 -1.262
C 0.145 -0.342 -1.162
O 0.147 -1.087 -2.108
C -0.228 -0.739 0.212
C -0.563 -2.087 0.413
N -0.915 -2.631 1.563
N -0.959 -1.830 2.646
C -0.662 -0.557 2.533
C -0.280 0.090 1.331
N -0.037 1.423 1.350
H 1.109 2.420 -2.511
H 1.707 0.791 -2.940
H 0.020 1.223 -3.266
H -0.534 -2.755 -0.436
H -0.726 0.019 3.448
H 0.060 1.877 2.238
H 0.367 1.855 0.540

**CC[C@@](O)(CC1CC1)OC**

1: C1-C2-C3-O4 175°; C2-C3-O4-H16 167°; C2-C3-C5-C6 -174°; C3-C5-C6-C7 87°; C2-C3-O9-C10 58° | 0.00
2: C1-C2-C3-O4 -64°; C2-C3-O4-H16 168°; C2-C3-C5-C6 -178°; C3-C5-C6-C7 158°; C2-C3-O9-C10 59° | 2.51
3: C1-C2-C3-O4 59°; C2-C3-O4-H16 -55°; C2-C3-C5-C6 63°; C3-C5-C6-C7 -164°; C2-C3-O9-C10 -178° | 4.55
4: C1-C2-C3-O4 -178°; C2-C3-O4-H16 -52°; C2-C3-C5-C6 -49°; C3-C5-C6-C7 -151°; C2-C3-O9-C10 -178° | 6.72
5: C1-C2-C3-O4 178°; C2-C3-O4-H16 177°; C2-C3-C5-C6 -53°; C3-C5-C6-C7 -154°; C2-C3-O9-C10 55° | 7.09

**O=Cc1cccc(CCBr)c1**

1: O1-C2-C3-C4 179°; C6-C7-C8-C9 -91°; C7-C8-C9-Br10 179° | 0.00
2: O1-C2-C3-C4 -179°; C6-C7-C8-C9 100°; C7-C8-C9-Br10 -67° | 0.06
3: O1-C2-C3-C4 1°; C6-C7-C8-C9 80°; C7-C8-C9-Br10 66° | 1.19

**CC(C)(CCO)[C@@H]1OCC[C@@H]1[C@@H](O)c1cnncc1S(N)(=O)=O**

1: C1-C2-C4-C5 -55°; C2-C4-C5-O6 -175°; C4-C5-O6-H34 -173°; C1-C2-C7-O8 47°; C10-C11-C12-O13 -48°; hydrogen bond O13-H···O8 1.98 Å; hydrogen bond N21-H···O13 1.97 Å | 0.00
2: C1-C2-C4-C5 47°; C2-C4-C5-O6 -81°; C4-C5-O6-H34 -168°; C1-C2-C7-O8 -169°; C10-C11-C12-O13 49°; hydrogen bond O13-H···O23 1.95 Å; hydrogen bond N21-H···O6 1.98 Å | 5.20
3: C1-C2-C4-C5 -80°; C2-C4-C5-O6 60°; C4-C5-O6-H34 62°; C1-C2-C7-O8 171°; C10-C11-C12-O13 -53°; hydrogen bond O13-H···O8 1.96 Å | 10.33
4: C1-C2-C4-C5 70°; C2-C4-C5-O6 -175°; C4-C5-O6-H34 -179°; C1-C2-C7-O8 84°; C10-C11-C12-O13 -58°; hydrogen bond O13-H···O8 1.85 Å | 23.57
5: C1-C2-C4-C5 -73°; C2-C4-C5-O6 170°; C4-C5-O6-H34 175°; C1-C2-C7-O8 61°; C10-C11-C12-O13 -43° | 29.85

**CC(C)(CCO)[C@@H]1OCC[C@@H]1[C@H](O)c1cnncc1S(N)(=O)=O**

1: C1-C2-C4-C5 -83°; C2-C4-C5-O6 -88°; C4-C5-O6-H34 -67°; C1-C2-C7-O8 -57°; C10-C11-C12-O13 165°; hydrogen bond O6-H···O22 2.02 Å; hydrogen bond N21-H···O6 2.01 Å | 0.00
2: C1-C2-C4-C5 -171°; C2-C4-C5-O6 -63°; C4-C5-O6-H34 -44°; C1-C2-C7-O8 64°; C10-C11-C12-O13 169°; hydrogen bond O6-H···O13 1.94 Å | 9.95
3: C1-C2-C4-C5 -75°; C2-C4-C5-O6 175°; C4-C5-O6-H34 -62°; C1-C2-C7-O8 -71°; C10-C11-C12-O13 171°; hydrogen bond O13-H···O23 2.15 Å | 16.13
4: C1-C2-C4-C5 -180°; C2-C4-C5-O6 176°; C4-C5-O6-H34 53°; C1-C2-C7-O8 51°; C10-C11-C12-O13 167°; hydrogen bond O13-H···O22 2.26 Å | 17.33
5: C1-C2-C4-C5 -61°; C2-C4-C5-O6 178°; C4-C5-O6-H34 -178°; C1-C2-C7-O8 -65°; C10-C11-C12-O13 167°; hydrogen bond O13-H···O22 2.24 Å | 19.43